## Computed conformers (gas phase, atoms numbered as in the SMILES, hydrogens last, from a machine-learned potential, ±0.4 kJ/mol)

### O=C(Cl)/C=C/[C@H](O)c1ccco1

conformer	shape	relative energy (kJ/mol)
1	O1-C2-C4-C5 -1°; C4-C5-C6-O7 3°; C5-C6-O7-H16 -172°; C5-C6-C8-C9 9°	0.0
2	O1-C2-C4-C5 -179°; C4-C5-C6-O7 1°; C5-C6-O7-H16 -80°; C5-C6-C8-C9 -116°	1.1
3	O1-C2-C4-C5 -2°; C4-C5-C6-O7 134°; C5-C6-O7-H16 -73°; C5-C6-C8-C9 -109°	4.4
4	O1-C2-C4-C5 -178°; C4-C5-C6-O7 -131°; C5-C6-O7-H16 -165°; C5-C6-C8-C9 -7°	4.9
5	O1-C2-C4-C5 5°; C4-C5-C6-O7 -131°; C5-C6-O7-H16 -166°; C5-C6-C8-C9 -4°	6.6

### O=C(Cl)/C=C\[C@H](O)c1ccncc1

conformer	shape	relative energy (kJ/mol)
1	O1-C2-C4-C5 -11°; C4-C5-C6-O7 -145°; C5-C6-O7-H17 -180°; C5-C6-C8-C9 77°	0.0
2	O1-C2-C4-C5 20°; C4-C5-C6-O7 -77°; C5-C6-O7-H17 73°; C5-C6-C8-C9 -61°; hydrogen bond O7-H···O1 2.11 Å	0.3
3	O1-C2-C4-C5 16°; C4-C5-C6-O7 -74°; C5-C6-O7-H17 74°; C5-C6-C8-C9 -63°; hydrogen bond O7-H···O1 2.07 Å	0.3
4	O1-C2-C4-C5 -18°; C4-C5-C6-O7 -135°; C5-C6-O7-H17 69°; C5-C6-C8-C9 96°	1.7
5	O1-C2-C4-C5 -19°; C4-C5-C6-O7 64°; C5-C6-O7-H17 -66°; C5-C6-C8-C9 149°; hydrogen bond O7-H···O1 1.94 Å	6.7

### O=C(F)/C=C/[C@H](O)[C@H]1CO1

conformer	shape	relative energy (kJ/mol)
1	O1-C2-C4-C5 -180°; C4-C5-C6-O7 2°; C5-C6-O7-H14 -164°; C5-C6-C8-C9 88°; hydrogen bond O7-H···O10 2.17 Å	0.0
2	O1-C2-C4-C5 179°; C4-C5-C6-O7 -136°; C5-C6-O7-H14 -160°; C5-C6-C8-C9 85°; hydrogen bond O7-H···O10 2.15 Å	4.3
3	O1-C2-C4-C5 180°; C4-C5-C6-O7 132°; C5-C6-O7-H14 -170°; C5-C6-C8-C9 88°; hydrogen bond O7-H···O10 2.20 Å	8.9
4	O1-C2-C4-C5 180°; C4-C5-C6-O7 0°; C5-C6-O7-H14 178°; C5-C6-C8-C9 -142°	9.5
5	O1-C2-C4-C5 179°; C4-C5-C6-O7 -117°; C5-C6-O7-H14 -73°; C5-C6-C8-C9 -15°	12.1

### O=C(F)/C=C/[C@H](O)[C@@H]1CO1

conformer	shape	relative energy (kJ/mol)
1	O1-C2-C4-C5 1°; C4-C5-C6-O7 0°; C5-C6-O7-H14 -83°; C5-C6-C8-C9 158°; hydrogen bond O7-H···O10 2.16 Å	0.0
2	O1-C2-C4-C5 -180°; C4-C5-C6-O7 3°; C5-C6-O7-H14 -177°; C5-C6-C8-C9 -99°	0.7
3	O1-C2-C4-C5 180°; C4-C5-C6-O7 -121°; C5-C6-O7-H14 -79°; C5-C6-C8-C9 152°; hydrogen bond O7-H···O10 2.19 Å	3.6
4	O1-C2-C4-C5 -1°; C4-C5-C6-O7 115°; C5-C6-O7-H14 -70°; C5-C6-C8-C9 148°	5.0
5	O1-C2-C4-C5 180°; C4-C5-C6-O7 -133°; C5-C6-O7-H14 -173°; C5-C6-C8-C9 -106°	6.4

### O=C(F)/C=C\[C@H](O)[C@@H]1CO1

conformer	shape	relative energy (kJ/mol)
1	O1-C2-C4-C5 -9°; C4-C5-C6-O7 -156°; C5-C6-O7-H14 -83°; C5-C6-C8-C9 155°; hydrogen bond O7-H···O10 2.14 Å	0.0
2	O1-C2-C4-C5 -10°; C4-C5-C6-O7 -151°; C5-C6-O7-H14 -173°; C5-C6-C8-C9 -112°	2.1
3	O1-C2-C4-C5 174°; C4-C5-C6-O7 -155°; C5-C6-O7-H14 -81°; C5-C6-C8-C9 153°; hydrogen bond O7-H···O10 2.16 Å	6.8
4	O1-C2-C4-C5 177°; C4-C5-C6-O7 -154°; C5-C6-O7-H14 -174°; C5-C6-C8-C9 -114°	9.2
5	O1-C2-C4-C5 13°; C4-C5-C6-O7 31°; C5-C6-O7-H14 -61°; C5-C6-C8-C9 37°; hydrogen bond O7-H···O1 1.87 Å	10.6

### O=C(F)/C=C\[C@H](O)Oc1ccccc1

conformer	shape	relative energy (kJ/mol)
1	O1-C2-C4-C5 -15°; C4-C5-C6-O7 54°; C5-C6-O7-H18 -59°; C5-C6-O8-C9 -159°; C6-O8-C9-C10 -16°; hydrogen bond O7-H···O1 1.84 Å	0.0
2	O1-C2-C4-C5 -3°; C4-C5-C6-O7 -152°; C5-C6-O7-H18 170°; C5-C6-O8-C9 -169°; C6-O8-C9-C10 73°	3.0
3	O1-C2-C4-C5 -4°; C4-C5-C6-O7 -118°; C5-C6-O7-H18 -178°; C5-C6-O8-C9 -82°; C6-O8-C9-C10 -4°	5.4
4	O1-C2-C4-C5 179°; C4-C5-C6-O7 -85°; C5-C6-O7-H18 -56°; C5-C6-O8-C9 -163°; C6-O8-C9-C10 -14°	5.9
5	O1-C2-C4-C5 -178°; C4-C5-C6-O7 -93°; C5-C6-O7-H18 -56°; C5-C6-O8-C9 -161°; C6-O8-C9-C10 -18°	6.0